Calculated electron affinities of radicals (gas phase, 298.15 K, ±1.8 kJ/mol)

| radical | anion | electron affinity (kJ/mol) |
| --- | --- | --- |
| [C]#CCOCN | [C-]#CCOCN | 305.7 |
| [C]#CCOCN(C)C | [C-]#CCOCN(C)C | 307.1 |
| [C]#CCOCO | [C-]#CCOCO | 338.4 |
| C#CCOC[O] | C#CCOC[O-] | 237.8 |
| [C]#CCOCS | [C-]#CCOCS | 330.6 |
| C#CCOC[S] | C#CCOC[S-] | 227.9 |
| [C]#CCOCS(C)(=O)=O | [C-]#CCOCS(C)(=O)=O | 360.6 |
| C#CCO[CH]S(C)(=O)=O | C#CCO[CH-]S(C)(=O)=O | 198.2 |
| C#CCOCS([CH2])(=O)=O | C#CCOCS([CH2-])(=O)=O | 233.8 |
| [C]#CCOCSC | [C-]#CCOCSC | 316.3 |
| [C]#CCOC[N+](=O)[O-] | [C-]#CCOC[N+](=O)[O-] | 355.5 |